# Calculated reaction enthalpies from bond strengths (gas phase, 298.15 K, bond dissociation enthalpies in kcal/mol, machine-learned potential, ±0.6 kcal/mol)

C#CC(=N)Cc1ccccc1 + OO -> N=C(O)Cc1ccccc1 + C#CO
Broken: C-C in C#CC(=N)Cc1ccccc1 123.3, O-O in OO 50.1
Formed: C-O in N=C(O)Cc1ccccc1 109.4, C-O in C#CO 122.4
ΔH = 173.4 - 231.8 = -58.4 kcal/mol

C#CCC(=N)O + [H][H] -> C#CCC=N + O
Broken: C-O in C#CCC(=N)O 110.3, H-H in [H][H] 104.1
Formed: C-H in C#CCC=N 98.0, O-H in O 118.6
ΔH = 214.4 - 216.6 = -2.2 kcal/mol

C#CCC(=N)c1ccc(C)cc1 + O -> C#CCO + Cc1ccc(C=N)cc1
Broken: C-C in C#CCC(=N)c1ccc(C)cc1 77.4, O-H in O 118.6
Formed: C-O in C#CCO 80.6, C-H in Cc1ccc(C=N)cc1 96.9
ΔH = 196.0 - 177.5 = 18.5 kcal/mol